**Geometry and vibrations of C#C[C@]12CC[C@H](B(O)O)[C@]1(C)N([Si](C)(C)CC=C)CC2, C15H26BNO2Si, computed (isolated molecules, Å, at the energy minimum)**

46
C#C[C@]12CC[C@H](B(O)O)[C@]1(C)N([Si](C)(C)CC=C)CC2 C15H26BNO2Si
C 2.64 0.08 2.81
H 1.02 1.96 1.08
H 2.79 1.15 2.72
Si 1.81 -0.51 -0.84
C 2.44 0.15 -2.48
B -1.53 -1.72 1.12
H 2.22 -2.85 -1.45
H -2.05 0.35 -2.53
C -3.08 1.24 -0.34
H -0.51 -0.47 -2.61
H -3.78 1.76 0.32
H -3.21 1.63 -1.34
H 3.52 0.74 0.41
C 0.69 1.82 0.05
H -2.21 -3.01 2.39
C -0.94 0.22 -0.63
H 2.63 1.23 -2.43
H 0.53 -2.45 -1.73
C -1.61 1.17 1.57
H 0.20 -0.95 1.46
H 1.45 2.23 -0.61
H -3.84 -0.59 0.60
O -0.34 -1.68 1.79
H -0.55 1.28 -2.52
H 4.06 -0.88 0.03
H 2.32 -0.30 3.78
O -2.50 -2.57 1.59
C -1.63 1.39 0.12
C -1.84 -0.96 -0.23
H -0.78 3.38 0.50
C -1.65 1.07 2.77
H -1.79 -1.74 -1.00
C 3.21 -0.30 0.40
H -3.83 -0.65 -1.15
C -3.27 -0.31 -0.28
H 1.09 -2.77 -0.09
H -1.65 0.94 3.83
C -0.67 2.54 -0.17
C 2.83 -0.74 1.78
N 0.45 0.36 -0.19
C 1.37 -2.31 -1.04
H 1.75 -0.03 -3.29
H -0.77 2.89 -1.19
H 3.39 -0.33 -2.73
H 2.66 -1.80 1.92
C -1.03 0.37 -2.16

Harmonic vibrations (cm^-1): 38, 47, 65, 72, 94, 99, 115, 129, 142, 145, 156, 163, 171, 175, 191, 220, 224, 234, 239, 247, 300, 315, 327, 341, 361, 384, 392, 403, 441, 471, 508, 528, 557, 569, 591, 598, 620, 644, 656, 663, 688, 694, 703, 725, 732, 759, 763, 775, 801, 827, 839, 856, 862, 884, 905, 912, 917, 950, 953, 971, 995, 1011, 1017, 1027, 1038, 1051, 1059, 1079, 1098, 1109, 1118, 1170, 1183, 1190, 1197, 1213, 1223, 1234, 1252, 1253, 1269, 1290, 1296, 1306, 1314, 1318, 1328, 1336, 1369, 1403, 1408, 1421, 1434, 1460, 1462, 1466, 1467, 1476, 1490, 1493, 1511, 1513, 1523, 1526, 1683, 2161, 3011, 3014, 3020, 3026, 3030, 3042, 3066, 3067, 3068, 3076, 3080, 3102, 3106, 3111, 3113, 3118, 3126, 3128, 3132, 3136, 3137, 3145, 3233, 3461, 3646, 3853
Zero-point energy: 1025.4 kJ/mol
Entropy at 298.15 K (vibrations below 60 cm^-1 counted as 60): 648.7 J/(mol K)
Rotational constants (GHz): 0.436, 0.299, 0.272